Computed electron affinities of radicals (isolated molecules, 298.15 K, ±0.4 kcal/mol):

radical,anion,electron affinity (kcal/mol)
COC1CC[N]C1,COC1CC[N-]C1,18.2
C[C](F)C#N,C[C-](F)C#N,31.4
COC(C)=N[O],COC(C)=N[O-],34.6
NC(=O)[CH]O[SiH2]O,NC(=O)[CH-]O[SiH2]O,40.3
CSCS[CH]C(C)=O,CSCS[CH-]C(C)=O,48.2
[CH2]C(=O)OC(=C)C=C,C=CC(=C)OC([CH2-])=O,48.7
COCC#CC[O],COCC#CC[O-],51.0
[CH2]C(=O)CSCSC,[CH2-]C(=O)CSCSC,51.3
Cc1cc([S])c(Br)s1,Cc1cc([S-])c(Br)s1,56.3
C=CC(Br)C[O],C=CC(Br)C[O-],56.8
[NH]C(=O)CO[SiH2]O,[NH-]C(=O)CO[SiH2]O,84.7
NC(=O)CO[SiH2][O],NC(=O)CO[SiH2][O-],96.2